**Geometry and vibrations of CO[C@](O)(Cc1ccc(N)cc1)[C@H]1CO1, C11H15NO3, calculated (gas phase, Å, at the energy minimum)**

Vibrational wavenumbers, cm⁻¹: 43, 49, 67, 109, 126, 162, 197, 211, 228, 273, 280, 290, 347, 357, 383, 405, 419, 449, 503, 540, 564, 587, 627, 651, 662, 739, 758, 791, 831, 841, 856, 860, 911, 918, 951, 974, 984, 1035, 1040, 1086, 1100, 1110, 1123, 1144, 1163, 1170, 1179, 1187, 1200, 1233, 1238, 1261, 1295, 1305, 1342, 1348, 1359, 1398, 1454, 1471, 1478, 1483, 1505, 1525, 1528, 1561, 1632, 1657, 1675, 3024, 3060, 3093, 3112, 3125, 3148, 3154, 3161, 3170, 3179, 3198, 3226, 3567, 3670, 3728
Zero-point energy: 157.0 kcal/mol
Entropy at 298.15 K (vibrations below 60 cm^-1 counted as 60): 497.7 J/(mol K)
Rotational constants (GHz): 1.397, 0.342, 0.323

30
CO[C@](O)(Cc1ccc(N)cc1)[C@H]1CO1 C11H15NO3
C 1.429 0.357 1.057
H -3.676 -2.385 -2.586
H 0.475 -2.360 -0.469
H -3.909 -0.850 -3.175
O 1.143 -0.864 1.672
C -1.073 0.973 1.394
C 0.333 1.358 1.384
H -1.336 -0.046 1.145
H 2.385 -0.600 -0.553
C 2.817 1.065 2.859
H 3.811 1.472 3.012
C 0.332 -0.329 -1.136
N -3.239 -1.581 -3.005
H -1.827 1.728 1.220
C -2.079 -1.154 -2.351
O 2.678 0.873 1.462
H 2.077 1.769 3.248
C -1.296 -2.058 -1.630
C -0.110 -1.649 -1.035
O -0.348 1.129 2.628
H 1.935 1.066 -0.882
H 0.596 2.393 1.203
H -2.225 0.876 -3.035
C -1.640 0.164 -2.466
H 2.730 0.121 3.396
H -0.130 1.592 -1.968
C 1.583 0.131 -0.445
C -0.451 0.562 -1.866
H -1.616 -3.089 -1.543
H 0.630 -0.662 2.466